## Electron affinities of radicals (calculated, gas phase, 298.15 K, ±1.8 kJ/mol)

radical	anion	electron affinity (kJ/mol)
O=C[CH]C(F)(F)F	O=C[CH-]C(F)(F)F	276.1
O=C[CH]C(F)F	O=C[CH-]C(F)F	260.0